Conformers of CC[C@H]1[C@H]2CC[C@@H](S(=O)(=O)c3cccnc3)[C@@H]2[C@]1(N)[C@H](O)C#N (computed, isolated molecules, atoms numbered as in the SMILES, hydrogens last, machine-learned potential, ±0.4 kJ/mol):

conformer: shape | energy above the lowest (kJ/mol)
1: C1-C2-C3-C4 75°; C6-C7-S8-O9 62°; C7-S8-C11-C12 95°; C17-C18-N19-H41 59°; C17-C18-C20-O21 -168°; hydrogen bond O21-H···N19 2.13 Å | 0.0
2: C1-C2-C3-C4 176°; C6-C7-S8-O9 50°; C7-S8-C11-C12 -82°; C17-C18-N19-H41 -81°; C17-C18-C20-O21 76°; hydrogen bond O21-H···O10 1.95 Å | 11.5
3: C1-C2-C3-C4 74°; C6-C7-S8-O9 179°; C7-S8-C11-C12 -82°; C17-C18-N19-H41 164°; C17-C18-C20-O21 77°; hydrogen bond O21-H···O9 1.93 Å | 12.1
4: C1-C2-C3-C4 73°; C6-C7-S8-O9 -57°; C7-S8-C11-C12 -100°; C17-C18-N19-H41 -95°; C17-C18-C20-O21 77°; hydrogen bond N19-H···O21 2.27 Å; hydrogen bond O21-H···O10 1.95 Å | 14.1
5: C1-C2-C3-C4 177°; C6-C7-S8-O9 179°; C7-S8-C11-C12 -81°; C17-C18-N19-H41 -180°; C17-C18-C20-O21 77°; hydrogen bond O21-H···O9 1.94 Å | 15.7